## Isomers (computed, gas phase, 298.15 K, ±1 kJ/mol)

### C7H10O3

isomer: ΔH relative to the lowest isomer listed (kJ/mol)
- O=C(O)/C=C/OCC1CC1: 0.0
- O=C(O)/C=C\OCC1CC1: 19.3

### C12H12O5

- COc1ccc(C(=O)/C=C\[C@H](O)C(=O)O)cc1: 0.0
- COc1ccc(C(=O)/C=C/[C@H](O)C(=O)O)cc1: 15.7